Relaxed molecules: calculated positions (Å); atoms in the order of the SMILES, hydrogens last

CO/C(CCC(=O)O)=N\CF:

{"atoms": ["C", "O", "C", "C", "C", "C", "O", "O", "N", "C", "F", "H", "H", "H", "H", "H", "H", "H", "H", "H", "H"],
 "positions": [[0.56, 0.31, -2.46], [0.54, 1.15, -1.3], [0.57, 0.59, -0.07], [1.02, -0.84, 0.11], [0.22, -1.52, 1.21], [-1.22, -1.66, 0.79], [-1.65, -1.38, -0.3], [-1.98, -2.17, 1.77], [0.27, 1.29, 0.95], [-0.14, 2.63, 0.72], [-0.52, 3.18, 1.93], [0.41, 0.98, -3.3], [1.52, -0.19, -2.57], [-0.25, -0.41, -2.42], [0.93, -1.4, -0.81], [2.08, -0.82, 0.39], [0.61, -2.51, 1.42], [0.25, -0.94, 2.13], [-2.88, -2.23, 1.42], [0.67, 3.24, 0.33], [-1.0, 2.69, 0.05]]}

Bonds of each atom but hydrogen, with their lengths:
C1: O2 1.43, H12 1.08, H13 1.09, H14 1.08
O2: C1 1.43, C3 1.35
C3: O2 1.35, C4 1.51, N9 1.27
C4: C3 1.51, C5 1.52, H15 1.08, H16 1.10
C5: C4 1.52, C6 1.51, H17 1.08, H18 1.09
C6: C5 1.51, O7 1.20, O8 1.34
O7: C6 1.20
O8: C6 1.34, H19 0.97
N9: C3 1.27, C10 1.42
C10: N9 1.42, F11 1.38, H20 1.09, H21 1.09
F11: C10 1.38

Angles: C1–O2–C3 120°, O2–C3–C4 120°, O2–C3–N9 120°, C4–C3–N9 120°, C3–C4–C5 111°, C4–C5–C6 110°, C5–C6–O7 125°, C5–C6–O8 112°, O7–C6–O8 123°, C3–N9–C10 117°, N9–C10–F11 108°

C3=N9 Z: O2 and C10 on the same side

CN(C)C(=O)/C=C/[C@H](O)[Si](C)(C)C:

{"atoms": ["C", "N", "C", "C", "O", "C", "C", "C", "O", "Si", "C", "C", "C", "H", "H", "H", "H", "H", "H", "H", "H", "H", "H", "H", "H", "H", "H", "H", "H", "H", "H", "H"],
 "positions": [[0.63, -2.65, 2.34], [0.34, -1.43, 3.06], [0.89, -1.36, 4.4], [-0.06, -0.26, 2.48], [0.05, 0.81, 3.07], [-0.67, -0.33, 1.13], [-0.82, 0.79, 0.41], [-1.43, 0.86, -0.94], [-2.14, -0.32, -1.31], [-0.09, 1.09, -2.28], [-0.96, 1.35, -3.91], [0.94, 2.58, -1.83], [0.95, -0.46, -2.32], [0.31, -2.59, 1.31], [1.71, -2.84, 2.35], [0.13, -3.5, 2.82], [1.97, -1.21, 4.37], [0.67, -2.29, 4.91], [0.44, -0.53, 4.93], [-1.01, -1.27, 0.73], [-0.46, 1.72, 0.84], [-2.09, 1.74, -0.98], [-2.83, -0.47, -0.65], [-0.24, 1.44, -4.73], [-1.56, 2.26, -3.9], [-1.62, 0.51, -4.13], [1.68, 2.79, -2.6], [1.47, 2.42, -0.89], [0.32, 3.48, -1.72], [1.43, -0.62, -1.35], [1.73, -0.39, -3.07], [0.33, -1.32, -2.54]]}

Bonds of each atom but hydrogen, with their lengths:
C1: N2 1.45, H14 1.08, H15 1.10, H16 1.10
N2: C1 1.45, C3 1.45, C4 1.37
C3: N2 1.45, H17 1.09, H18 1.08, H19 1.08
C4: N2 1.37, O5 1.23, C6 1.48
O5: C4 1.23
C6: C4 1.48, C7 1.34, H20 1.08
C7: C6 1.34, C8 1.48, H21 1.09
C8: C7 1.48, O9 1.43, Si10 1.91, H22 1.10
O9: C8 1.43, H23 0.97
Si10: C8 1.91, C11 1.87, C12 1.87, C13 1.87
C11: Si10 1.87, H24 1.09, H25 1.09, H26 1.09
C12: Si10 1.87, H27 1.09, H28 1.09, H29 1.10
C13: Si10 1.87, H30 1.09, H31 1.08, H32 1.08

Angles: C1–N2–C3 115°, C1–N2–C4 125°, C3–N2–C4 118°, N2–C4–O5 121°, N2–C4–C6 118°, O5–C4–C6 121°, C4–C6–C7 120°, C6–C7–C8 125°, C7–C8–O9 114°, C7–C8–Si10 111°, O9–C8–Si10 105°, C8–Si10–C11 108°, C8–Si10–C12 108°, C8–Si10–C13 108°, C11–Si10–C12 111°, C11–Si10–C13 111°, C12–Si10–C13 111°

C8 [C@H]: H22, O9, Si10 anticlockwise seen from C7
C6=C7 E: C4 and C8 on opposite sides